**Conformers, computed (gas phase, atoms numbered as in the SMILES, hydrogens last, from a machine-learned potential, ±0.1 kcal/mol)**

C[C@@]1([Si](C)(C)C)C[C@@H](F)SS1

conformer: shape | energy above the lowest (kcal/mol)
- 1: C1-C2-Si3-C4 170° | 0.00
- 2: C1-C2-Si3-C4 172° | 2.81

C[C@@]1([Si](C)(C)C)C[C@H](F)SS1

- 1: C1-C2-Si3-C4 -60° | 0.00
- 2: C1-C2-Si3-C4 54° | 0.10

C[C@@]1([Si](C)(C)C)CCC[C@@H]2NC[C@@H]21

- 1: C1-C2-Si3-C4 -67° | 0.00
- 2: C1-C2-Si3-C4 -68° | 1.63
- 3: C1-C2-Si3-C4 63° | 2.25
- 4: C1-C2-Si3-C4 -167° | 3.78
- 5: C1-C2-Si3-C4 76° | 6.58

C[C@@]1([Si](C)(C)C)CCC[C@H]2NC[C@@H]21

- 1: C1-C2-Si3-C4 72°; C1 on C2 equatorial; Si3 on C2 axial; N11 on C10 equatorial; C12 on C13 equatorial | 0.00
- 2: C1-C2-Si3-C4 64° | 1.82
- 3: C1-C2-Si3-C4 -47°; C1 on C2 equatorial; Si3 on C2 axial; N11 on C10 equatorial; C12 on C13 equatorial | 2.45
- 4: C1-C2-Si3-C4 -177° | 4.30

C[C@@]1([Si](C)(C)C)CCC[C@H]2NC[C@H]21

- 1: C1-C2-Si3-C4 81° | 0.00
- 2: C1-C2-Si3-C4 171° | 1.92
- 3: C1-C2-Si3-C4 -179° | 2.42
- 4: C1-C2-Si3-C4 60° | 4.85

C[C@@]1([Si](C)(C)C)CCCCc2cc[nH]c21

- 1: C1-C2-Si3-C4 -46° | 0.00
- 2: C1-C2-Si3-C4 64° | 1.23
- 3: C1-C2-Si3-C4 -166° | 1.75
- 4: C1-C2-Si3-C4 64° | 2.43